Bond dissociation enthalpies (computed, isolated molecules, 298.15 K, some bonds left out, ±0.02 eV)

**OC1CCN(C2CC2)CC1**

bond: radicals formed, bond dissociation enthalpy (eV)
- C-H: OC1C[CH]N(C2CC2)CC1 + [H], 3.982
- C-N: OC1CC[N]CC1 + [CH]1CC1, 3.989
- C-H: O[C]1CCN(C2CC2)CC1 + [H], 4.090
- C-O: [OH] + [CH]1CCN(C2CC2)CC1, 4.161
- C-H: OC1CCN([C]2CC2)CC1 + [H], 4.315
- C-H: OC1[CH]CN(C2CC2)CC1 + [H], 4.387
- O-H: [O]C1CCN(C2CC2)CC1 + [H], 4.587
- C-H: OC1CCN(C2[CH]C2)CC1 + [H], 4.748

**OC1CCN(F)CC1**

- F-N: OC1CC[N]CC1 + [F], 3.129
- C-H: O[C]1CCN(F)CC1 + [H], 4.102
- C-O: [OH] + FN1CC[CH]CC1, 4.147
- C-H: OC1C[CH]N(F)CC1 + [H], 4.182
- C-H: OC1[CH]CN(F)CC1 + [H], 4.380
- O-H: [O]C1CCN(F)CC1 + [H], 4.611

**OC1CCN(c2ccccc2)CC1**

- C-H: OC1C[CH]N(c2ccccc2)CC1 + [H], 3.918
- C-H: O[C]1CCN(c2ccccc2)CC1 + [H], 4.094
- C-N: OC1CC[N]CC1 + [c]1ccccc1, 4.142
- C-O: [OH] + [CH]1CCN(c2ccccc2)CC1, 4.160
- C-H: OC1[CH]CN(c2ccccc2)CC1 + [H], 4.376
- O-H: [O]C1CCN(c2ccccc2)CC1 + [H], 4.597
- C-H: OC1CCN(c2[c]cccc2)CC1 + [H], 4.831
- C-H: OC1CCN(c2c[c]ccc2)CC1 + [H], 4.870
- C-H: OC1CCN(c2cc[c]cc2)CC1 + [H], 4.920

**OC1CCNCC1**

- C-H: OC1C[CH]NCC1 + [H], 3.963
- C-H: O[C]1CCNCC1 + [H], 4.084
- N-H: OC1CC[N]CC1 + [H], 4.135
- C-O: [OH] + [CH]1CCNCC1, 4.159
- C-H: OC1[CH]CNCC1 + [H], 4.380
- O-H: [O]C1CCNCC1 + [H], 4.589

**OCC1CCN(CO)CC1**

- C-N: OCC1CC[N]CC1 + [CH2]O, 3.583
- C-C: [CH2]O + OCN1CC[CH]CC1, 3.741
- C-O: [CH2]N1CCC(CO)CC1 + [OH], 3.917
- C-H: OCC1C[CH]N(CO)CC1 + [H], 3.973
- C-O: [OH] + [CH2]C1CCN(CO)CC1, 4.102
- C-H: O[CH]C1CCN(CO)CC1 + [H], 4.135
- C-H: O[CH]N1CCC(CO)CC1 + [H], 4.141
- C-H: OC[C]1CCN(CO)CC1 + [H], 4.242
- C-H: OCC1[CH]CN(CO)CC1 + [H], 4.363
- O-H: [O]CC1CCN(CO)CC1 + [H], 4.543
- O-H: [O]CN1CCC(CO)CC1 + [H], 4.547

**OCC1CCN(Cc2ccccc2)CC1**

- C-N: OCC1CC[N]CC1 + [CH2]c1ccccc1, 3.034
- C-H: OCC1CCN([CH]c2ccccc2)CC1 + [H], 3.658
- C-C: [CH2]O + [CH]1CCN(Cc2ccccc2)CC1, 3.742
- C-H: OCC1C[CH]N(Cc2ccccc2)CC1 + [H], 4.019
- C-O: [OH] + [CH2]C1CCN(Cc2ccccc2)CC1, 4.090
- C-H: O[CH]C1CCN(Cc2ccccc2)CC1 + [H], 4.132
- C-C: [CH2]N1CCC(CO)CC1 + [c]1ccccc1, 4.134
- C-H: OC[C]1CCN(Cc2ccccc2)CC1 + [H], 4.241
- C-H: OCC1[CH]CN(Cc2ccccc2)CC1 + [H], 4.358
- O-H: [O]CC1CCN(Cc2ccccc2)CC1 + [H], 4.536
- C-H: OCC1CCN(Cc2c[c]ccc2)CC1 + [H], 4.869
- C-H: OCC1CCN(Cc2[c]cccc2)CC1 + [H], 4.884
- C-H: OCC1CCN(Cc2cc[c]cc2)CC1 + [H], 4.889

**OCC1CCN(F)CC1**

- F-N: OCC1CC[N]CC1 + [F], 3.100
- C-C: [CH2]O + FN1CC[CH]CC1, 3.695
- C-O: [OH] + [CH2]C1CCN(F)CC1, 4.050
- C-H: O[CH]C1CCN(F)CC1 + [H], 4.087
- C-H: OC[C]1CCN(F)CC1 + [H], 4.211
- C-H: OCC1[CH]CN(F)CC1 + [H], 4.322
- O-H: [O]CC1CCN(F)CC1 + [H], 4.507

**OCN1CCC(C(F)(F)F)CC1**

- C-N: [CH2]O + FC(F)(F)C1CC[N]CC1, 3.602
- C-O: [OH] + [CH2]N1CCC(C(F)(F)F)CC1, 3.926
- C-H: OCN1[CH]CC(C(F)(F)F)CC1 + [H], 4.042
- C-H: O[CH]N1CCC(C(F)(F)F)CC1 + [H], 4.076
- C-H: OCN1CC[C](C(F)(F)F)CC1 + [H], 4.330
- C-C: OCN1CC[CH]CC1 + F[C](F)F, 4.380
- C-H: OCN1C[CH]C(C(F)(F)F)CC1 + [H], 4.401
- O-H: [O]CN1CCC(C(F)(F)F)CC1 + [H], 4.547
- C-F: OCN1CCC([C](F)F)CC1 + [F], 5.550